Calculated electron affinities of radicals (gas phase, 298.15 K, machine-learned potential, ±2 kJ/mol):

radical: anion, electron affinity (kJ/mol)
CCC1CC[C](C(=O)OC)CC1: CCC1CC[C-](C(=O)OC)CC1, 141
CN(C)[CH]C(=O)Nc1cccc(Br)c1: CN(C)[CH-]C(=O)Nc1cccc(Br)c1, 174
CC(=O)ON1CCC[CH]C1=O: CC(=O)ON1CCC[CH-]C1=O, 188
COC(=O)[C](NC(=O)c1ccccc1)C(C)(C)C: COC(=O)[C-](NC(=O)c1ccccc1)C(C)(C)C, 193
[CH2]C(=O)ON1CCCCC1=O: [CH2-]C(=O)ON1CCCCC1=O, 203
O=C(O)C1CCCC(O)[N]1: O=C(O)C1CCCC(O)[N-]1, 227
[O]COCc1cccc2c1CCSC2: [O-]COCc1cccc2c1CCSC2, 261
[CH2]C(=O)[SiH2]CB(O)O: [CH2-]C(=O)[SiH2]CB(O)O, 277
C=Cc1cnccc1[S]: C=Cc1cnccc1[S-], 284
CN(C)CC(=O)[N]c1cccc(Br)c1: CN(C)CC(=O)[N-]c1cccc(Br)c1, 301
COC(=O)C([N]C(=O)c1ccccc1)C(C)(C)C: COC(=O)C([N-]C(=O)c1ccccc1)C(C)(C)C, 315
[C]#CCC=Cc1cccc(SC)c1: [C-]#CCC=Cc1cccc(SC)c1, 318
CC(=O)[SiH2]CB([O])O: CC(=O)[SiH2]CB([O-])O, 335